**Electron affinities of radicals, computed (gas phase, 298.15 K, ±1.8 kJ/mol)**

radical: anion | electron affinity (kJ/mol)
CN(C)C[N]CN: CN(C)C[N-]CN | 119.5
CN(C)CNC[NH]: CN(C)CNC[NH-] | 103.3
CN(C)C[N]CN(C)C: CN(C)C[N-]CN(C)C | 113.2